# Conformers of FC(F)(F)c1ccccc1Cc1ccccc1 (computed, gas phase, atoms numbered as in the SMILES, hydrogens last, ±0.1 kcal/mol)

conformer: shape | ΔE (kcal/mol)
- 1: F1-C2-C5-C6 126°; C9-C10-C11-C12 13°; C10-C11-C12-C13 -98° | 0.00
- 2: F1-C2-C5-C6 -1°; C9-C10-C11-C12 60°; C10-C11-C12-C13 68° | 0.11
- 3: F1-C2-C5-C6 -7°; C9-C10-C11-C12 91°; C10-C11-C12-C13 -23° | 0.54
- 4: F1-C2-C5-C6 -127°; C9-C10-C11-C12 90°; C10-C11-C12-C13 -32° | 0.56